**Reaction enthalpies from bond strengths (calculated, isolated molecules, 298.15 K, bond dissociation enthalpies in kJ/mol, ±2 kJ/mol)**

C#CCNC(=O)C(C=O)CC(C)C + CCl -> CNC(=O)C(C=O)CC(C)C + C#CCCl; broken N-C in C#CCNC(=O)C(C=O)CC(C)C 350.7, C-Cl in CCl 349.7; formed N-C in CNC(=O)C(C=O)CC(C)C 401.8, C-Cl in C#CCCl 291.3; ΔH 700.4 - 693.1 = 7.3 kJ/mol

O=CCOC(=O)CS + CCl -> CC(=O)COC(=O)CS + Cl; broken C-H in O=CCOC(=O)CS 375.9, C-Cl in CCl 349.7; formed C-C in CC(=O)COC(=O)CS 359.7, H-Cl in Cl 431.1; ΔH 725.6 - 790.8 = -65.2 kJ/mol

Nc1ccc2cc(C(F)(F)F)oc2c1 + [H][H] -> N + FC(F)(F)c1cc2ccccc2o1; broken N-C in Nc1ccc2cc(C(F)(F)F)oc2c1 437.6, H-H in [H][H] 435.4; formed N-H in N 448.6, C-H in FC(F)(F)c1cc2ccccc2o1 473.9; ΔH 873.0 - 922.5 = -49.5 kJ/mol

C=Cc1cc(C(N)=O)on1 + CCl -> C=Cc1cc(C(=O)NC)on1 + Cl; broken N-H in C=Cc1cc(C(N)=O)on1 482.3, C-Cl in CCl 349.7; formed N-C in C=Cc1cc(C(=O)NC)on1 411.5, H-Cl in Cl 431.1; ΔH 832.0 - 842.6 = -10.6 kJ/mol